# Conformers of C=CO[C@H](/C=C\C(N)=O)C(N)=O, computed (isolated molecules, atoms numbered as in the SMILES, hydrogens last, from a machine-learned potential, ±0.4 kJ/mol)

| conformer | shape | ΔE (kJ/mol) |
| --- | --- | --- |
| 1 | C1-C2-O3-C4 -179°; C2-O3-C4-C5 -70°; O3-C4-C5-C6 142°; C5-C6-C7-N8 43°; C6-C7-N8-H19 175°; hydrogen bond N8-H···O12 1.93 Å | 0.0 |
| 2 | C1-C2-O3-C4 0°; C2-O3-C4-C5 -170°; O3-C4-C5-C6 146°; C5-C6-C7-N8 -162°; C6-C7-N8-H19 9°; hydrogen bond N11-H···O9 1.95 Å | 0.1 |
| 3 | C1-C2-O3-C4 0°; C2-O3-C4-C5 -77°; O3-C4-C5-C6 149°; C5-C6-C7-N8 -164°; C6-C7-N8-H19 7°; hydrogen bond N11-H···O9 1.97 Å | 5.5 |
| 4 | C1-C2-O3-C4 -1°; C2-O3-C4-C5 -170°; O3-C4-C5-C6 -26°; C5-C6-C7-N8 127°; C6-C7-N8-H19 -176°; hydrogen bond N11-H···O9 1.92 Å | 9.0 |